# Computed geometry and vibrations of CC(=O)NCS(=O)(=O)[C@](c1nnc[nH]1)([C@@H]1CCOC1)S(C)(=O)=O, C11H18N4O6S2 (isolated molecules, Å, at the energy minimum)

Harmonic vibrations (cm^-1): 32, 45, 58, 70, 76, 78, 90, 110, 118, 130, 149, 151, 172, 186, 200, 206, 238, 253, 256, 272, 290, 302, 303, 313, 328, 342, 357, 378, 453, 474, 495, 505, 517, 533, 604, 605, 650, 662, 671, 691, 716, 726, 760, 808, 845, 852, 860, 866, 870, 900, 960, 974, 978, 983, 985, 990, 1026, 1027, 1040, 1063, 1074, 1093, 1113, 1124, 1143, 1148, 1174, 1176, 1179, 1243, 1254, 1258, 1258, 1288, 1291, 1326, 1332, 1342, 1350, 1362, 1366, 1376, 1379, 1404, 1410, 1414, 1439, 1454, 1458, 1469, 1476, 1496, 1512, 1515, 1519, 1531, 1550, 1577, 1740, 3026, 3057, 3060, 3088, 3091, 3098, 3107, 3128, 3134, 3144, 3148, 3162, 3173, 3181, 3193, 3281, 3378, 3644
Zero-point energy: 839.2 kJ/mol
Entropy at 298.15 K (vibrations below 60 cm^-1 counted as 60): 661.5 J/(mol K)
Rotational constants (GHz): 0.324, 0.212, 0.189

41
CC(=O)NCS(=O)(=O)[C@](c1nnc[nH]1)([C@@H]1CCOC1)S(C)(=O)=O
C 2.4130 -2.9624 3.4477
C 1.7205 -1.7372 2.9285
O 0.5674 -1.4561 3.2178
N 2.4638 -0.9452 2.1025
C 1.8550 0.1488 1.4231
S 1.0632 -0.4793 -0.0986
O 1.9926 -0.3149 -1.1737
O 0.5680 -1.7912 0.2035
C -0.4323 0.5708 -0.4193
C -1.6033 0.0822 0.3822
N -2.8435 0.3120 0.0115
N -3.6646 -0.1457 1.0139
C -2.8824 -0.6272 1.9471
N -1.5781 -0.5026 1.6060
C -0.7829 0.5658 -1.9250
C -0.9300 -0.8454 -2.5522
C -0.1465 -0.7205 -3.8604
O -0.1213 0.6701 -4.1513
C 0.1517 1.2984 -2.9129
S -0.0952 2.2944 0.1451
C -1.4314 3.2322 -0.5212
O -0.2367 2.3141 1.5738
O 1.1459 2.7066 -0.4434
H 1.9701 -3.2431 4.3971
H 2.2506 -3.7708 2.7350
H 3.4835 -2.8098 3.5645
H 3.3557 -1.2820 1.7853
H 2.5779 0.8942 1.1052
H 1.0952 0.6032 2.0526
H -3.2105 -1.0757 2.8674
H -0.7783 -0.8358 2.1451
H -1.7638 1.0353 -1.9669
H -0.5438 -1.6421 -1.9220
H -1.9825 -1.0461 -2.7348
H 0.8748 -1.0906 -3.7336
H -0.6149 -1.2275 -4.6990
H 1.1997 1.1907 -2.6424
H -0.0784 2.3547 -3.0261
H -1.3511 4.1914 -0.0129
H -2.3652 2.7353 -0.2676
H -1.3118 3.3509 -1.5920